# Enthalpies of isomers, computed (isolated molecules, 298.15 K)

## C15H30N4O3 (±0.9 kcal/mol)

isomer: relative enthalpy (kcal/mol)
CN[C@H]1CCNC[C@H]1O[C@@H]1CC[C@@H]2[C@@H](C)[C@@H](NO)CN[C@H]2O1: 0.0
CN[C@H]1CCC[C@H]1N[C@@H](NO)N1[C@H](CCC=O)CC[C@@H]1OC: 8.9

## C8H8N8O4S (±0.9 kcal/mol)

N#Cc1nnc(S(=O)(=O)Nc2n[nH]c(CN)c2/C=N/O)o1: 0.0
C=CC[C@](C)(C#N)N(c1nnon1)S(=O)(=O)c1nnon1: 77.2

## C4H5FO2 (±0.3 kcal/mol)

O=CCC(=O)CF: 14.2
O=C[C@H](O)/C=C\F: 26.0
O=C1OCC[C@H]1F: 0.0

## C8H12BN3O4S (±0.3 kcal/mol)

CN(B(O)O)[C@H]1CC[C@@H](C(=O)O)c2nsnc21: 0.0
CN(B(O)O)[C@H]1CC[C@H](C(=O)O)c2nsnc21: 2.1

## C6H11BO4 (±0.2 kcal/mol)

C[C@H]1O[C@H](B(O)O)[C@@H]2CO[C@@H]21: 1.1
C[C@H]1O[C@H](B(O)O)[C@H]2CO[C@H]21: 5.1
C[C@H]1O[C@H](B(O)O)[C@H]2CO[C@@H]21: 34.4
C[C@H]1O[C@@H](B(O)O)[C@H]2CO[C@H]21: 0.0

## C9H13N2P (±0.2 kcal/mol)

CP(C)/C=N/Cc1ccncc1: 0.0
CP(C)/C=N\Cc1ccncc1: 2.2